Computed bonds broken and formed (isolated molecules, 298.15 K, bond dissociation enthalpies in kJ/mol, ±2 kJ/mol)

N#Cc1ccc(C(F)(F)F)o1 + chloromethane (CCl) -> CC(F)(F)F + N#Cc1ccc(Cl)o1
Broken: C-C in N#Cc1ccc(C(F)(F)F)o1 476.4, C-Cl in chloromethane (CCl) 349.7
Formed: C-C in CC(F)(F)F 430.4, C-Cl in N#Cc1ccc(Cl)o1 421.9
ΔH = 826.1 - 852.3 = -26.2 kJ/mol